## Tautomeric equilibria (calculated, isolated molecules, 298.15 K, ±0.5 kcal/mol)

tautomer A	tautomer B	ΔH (A to B) (kcal/mol)	ΔG (A to B) (kcal/mol)
c1c[nH]c2nncc-2c1	c1cnc2n[nH]cc2c1	-11.3	-11.2
c1cnc2[nH]ncc2c1	c1cnc2n[nH]cc2c1	7.3	7.4
CCC1CCC(O)=C(C=O)C1	CCC1CCC(=O)C(C=O)C1	4.6	3.6
CCC1CC=C(O)C(C=O)C1	CCC1CCC(=O)C(C=O)C1	-8.2	-8.4
CCC1CC=C(O)C(=CO)C1	CCC1CCC(=O)C(C=O)C1	-10.2	-10.9
CCC1CCC(=O)C(=CO)C1	CCC1CCC(=O)C(C=O)C1	3.7	2.8